# Conformers, computed (isolated molecules, atoms numbered as in the SMILES, hydrogens last, ±0.1 kcal/mol)

## C=C[C@H](CO)C[C@@H](C=C)[C@H]1CO1

| conformer | shape | energy above the lowest (kcal/mol) |
| --- | --- | --- |
| 1 | C1-C2-C3-C4 -107°; C2-C3-C4-O5 61°; C3-C4-O5-H19 -47°; C2-C3-C6-C7 -65°; C3-C6-C7-C8 159° | 0.00 |
| 2 | C1-C2-C3-C4 -106°; C2-C3-C4-O5 64°; C3-C4-O5-H19 -50°; C2-C3-C6-C7 -159°; C3-C6-C7-C8 73° | 0.12 |
| 3 | C1-C2-C3-C4 -110°; C2-C3-C4-O5 176°; C3-C4-O5-H19 68°; C2-C3-C6-C7 -56°; C3-C6-C7-C8 177° | 0.54 |
| 4 | C1-C2-C3-C4 -101°; C2-C3-C4-O5 62°; C3-C4-O5-H19 -52°; C2-C3-C6-C7 -67°; C3-C6-C7-C8 -52° | 0.97 |
| 5 | C1-C2-C3-C4 -123°; C2-C3-C4-O5 -69°; C3-C4-O5-H19 174°; C2-C3-C6-C7 179°; C3-C6-C7-C8 61° | 1.20 |

## C=C[C@H](CO)C[C@H](C=C)CC#N

| conformer | shape | energy above the lowest (kcal/mol) |
| --- | --- | --- |
| 1 | C1-C2-C3-C4 -107°; C2-C3-C4-O5 62°; C3-C4-O5-H19 -48°; C2-C3-C6-C7 -180°; C3-C6-C7-C8 176° | 0.00 |
| 2 | C1-C2-C3-C4 -100°; C2-C3-C4-O5 61°; C3-C4-O5-H19 -53°; C2-C3-C6-C7 -78°; C3-C6-C7-C8 -168° | 0.40 |
| 3 | C1-C2-C3-C4 -120°; C2-C3-C4-O5 176°; C3-C4-O5-H19 -178°; C2-C3-C6-C7 -74°; C3-C6-C7-C8 -72° | 0.69 |
| 4 | C1-C2-C3-C4 -109°; C2-C3-C4-O5 62°; C3-C4-O5-H19 -47°; C2-C3-C6-C7 -179°; C3-C6-C7-C8 178° | 0.92 |
| 5 | C1-C2-C3-C4 -100°; C2-C3-C4-O5 62°; C3-C4-O5-H19 -51°; C2-C3-C6-C7 -59°; C3-C6-C7-C8 81° | 1.23 |

## C=C[C@@H](CC#N)C[C@H](C=C)CO

| conformer | shape | energy above the lowest (kcal/mol) |
| --- | --- | --- |
| 1 | C1-C2-C3-C4 116°; C2-C3-C4-C5 -178°; C2-C3-C7-C8 59°; C3-C7-C8-C9 -175°; C7-C8-C9-C10 131° | 0.00 |
| 2 | C1-C2-C3-C4 -122°; C2-C3-C4-C5 -57°; C2-C3-C7-C8 176°; C3-C7-C8-C9 -54°; C7-C8-C9-C10 133° | 0.38 |
| 3 | C1-C2-C3-C4 119°; C2-C3-C4-C5 -174°; C2-C3-C7-C8 95°; C3-C7-C8-C9 -166°; C7-C8-C9-C10 114°; hydrogen bond O12-H···N6 2.28 Å | 0.81 |
| 4 | C1-C2-C3-C4 -121°; C2-C3-C4-C5 74°; C2-C3-C7-C8 179°; C3-C7-C8-C9 -57°; C7-C8-C9-C10 121° | 1.50 |
| 5 | C1-C2-C3-C4 114°; C2-C3-C4-C5 -64°; C2-C3-C7-C8 58°; C3-C7-C8-C9 -172°; C7-C8-C9-C10 -104° | 1.84 |